Molecules in contact, computed (isolated molecules, best geometry found, against the relaxed molecules far apart, machine-learned potential, ±0.1 kcal/mol):

pair	energy gained on contact (kcal/mol)
C[S@@](=O)/C=C/P with fluoroform, FC(F)F	4.7
dimethylamine, CNC with pyridine, c1ccncc1	4.1
Cl[C@@H]1C=N1 with tetrahydrofuran, C1CCOC1	6.1